# Computed enthalpies of isomers (isolated molecules, 298.15 K)

## C6H8N2O3 (±2 kJ/mol)

| isomer | ΔH relative to the lowest isomer listed (kJ/mol) |
| --- | --- |
| COC(=O)c1c[nH]c(CO)n1 | 0 |
| N#C[C@](O)(CC(N)=O)[C@H]1CO1 | 99 |
| N#CC[C@H](N[C@H]1CO1)C(=O)O | 112 |
| CC(=O)ONc1ncc(C)o1 | 151 |
| C=CCCC(=O)/N=C\[N+](=O)[O-] | 385 |

## C9H15NO (±2 kJ/mol)

| isomer | ΔH relative to the lowest isomer listed (kJ/mol) |
| --- | --- |
| CC(C)[C@H]1CCC[C@H](C#N)O1 | 0 |
| CC(C)(C)[C@H]1C[C@H](C#N)CO1 | 2 |
| CC(=O)N1CC[C@H](C2CC2)C1 | 17 |
| CC(C)(C)[C@H]1CO[C@H](C#N)C1 | 21 |
| C=C[C@H]1C[C@@H](CN)CCC1=O | 24 |
| N[C@H]1C[C@@H](C2CC2)CCC1=O | 35 |
| N[C@H]1CC[C@H](C2CCC2)C1=O | 45 |
| NC[C@H]1CC[C@H](C2CC2)C1=O | 56 |
| C=C[C@H]1CC[C@H](N(C)C)C1=O | 86 |
| CC(=O)[C@H]1CCN(C2CC2)C1 | 91 |
| C#C[C@H]1CCC[C@H](N(C)C)O1 | 198 |
| C#CN1CCO[C@H](C(C)C)C1 | 206 |

## C8H13NO3 (±0.9 kJ/mol)

| isomer | ΔH relative to the lowest isomer listed (kJ/mol) |
| --- | --- |
| COC(=O)[C@H](C=O)/C=C/N(C)C | 0 |
| COC(=O)[C@H](C=O)/C=C\N(C)C | 16 |

## C9H9NO3S (±3 kJ/mol)

| isomer | ΔH relative to the lowest isomer listed (kJ/mol) |
| --- | --- |
| NC(=O)COC(=O)/C=C/c1cccs1 | 0 |
| NC(=O)/C=C/C(=O)OCc1cccs1 | 20 |
| O=[N+]([O-])c1ccc(C/C(O)=C/S)cc1 | 303 |
| COc1ccc(C(=S)C[N+](=O)[O-])cc1 | 363 |
| C[S@](=O)/C=C/c1ccc([N+](=O)[O-])cc1 | 392 |
| C=CO[C@H](/C=C/[N+](=O)[O-])c1cccs1 | 454 |

## C7H12O2 (±0.8 kJ/mol)

| isomer | ΔH relative to the lowest isomer listed (kJ/mol) |
| --- | --- |
| CCC(=O)/C=C\CCO | 0 |
| CCC(=O)/C=C/CCO | 1 |

## C10H13NO3S (±3 kJ/mol)

| isomer | ΔH relative to the lowest isomer listed (kJ/mol) |
| --- | --- |
| CS(=O)(=O)c1cccc(CCC(N)=O)c1 | 0 |
| C[C@H](NC(=O)c1ccccc1)S(C)(=O)=O | 7 |
| CC(=O)N[C@H](c1ccccc1)S(C)(=O)=O | 17 |
| COC(=O)CN(C)C(=O)Cc1cccs1 | 36 |
| CC(=O)CNS(=O)(=O)Cc1ccccc1 | 51 |
| C[S@](=O)CC(=O)OCc1ccc(N)cc1 | 80 |
| CS(=O)(=O)CC(=N)OCc1ccccc1 | 94 |
| C=Cc1cccc(S(=O)(=O)NCCO)c1 | 135 |
| O=S(=O)(NCC1CC1)c1cccc(O)c1 | 158 |
| O=C(Oc1ccoc1)[C@H]1CNCCCS1 | 161 |
| CS(=O)(=O)[C@H](CCc1ccccc1)N=O | 297 |
| COc1ccc(C/C(=N/O)[S@](C)=O)cc1 | 310 |

## C11H10N2O2 (±1 kJ/mol)

| isomer | ΔH relative to the lowest isomer listed (kJ/mol) |
| --- | --- |
| N#Cc1ccc(/C=C/OCC(N)=O)cc1 | 0 |
| N#Cc1ccc(/C=C\OCC(N)=O)cc1 | 0 |

## C9H14O3 (±0.9 kJ/mol)

| isomer | ΔH relative to the lowest isomer listed (kJ/mol) |
| --- | --- |
| CC(C)CC(=O)/C=C\CC(=O)O | 0 |
| CC(C)CC(=O)/C=C/CC(=O)O | 0 |